Conformers of CC(C)(C)CSCC1CCC1 (computed, gas phase, atoms numbered as in the SMILES, hydrogens last, machine-learned potential, ±0.4 kJ/mol)

conformer: shape | ΔE (kJ/mol)
- 1: C1-C2-C5-S6 60°; C2-C5-S6-C7 -100°; C5-S6-C7-C8 -75°; S6-C7-C8-C9 -169° | 0.00
- 2: C1-C2-C5-S6 62°; C2-C5-S6-C7 99°; C5-S6-C7-C8 180°; S6-C7-C8-C9 70° | 0.74
- 3: C1-C2-C5-S6 180°; C2-C5-S6-C7 -176°; C5-S6-C7-C8 -74°; S6-C7-C8-C9 -172° | 0.94
- 4: C1-C2-C5-S6 62°; C2-C5-S6-C7 97°; C5-S6-C7-C8 179°; S6-C7-C8-C9 -68° | 1.09
- 5: C1-C2-C5-S6 65°; C2-C5-S6-C7 -162°; C5-S6-C7-C8 76°; S6-C7-C8-C9 67° | 1.33